## Molecules in contact (calculated, isolated molecules, best geometry found, against the relaxed molecules far apart, from a machine-learned potential, ±0.4 kJ/mol)

pair,energy gained on contact (kJ/mol)
CO[SiH2]C#N with 2-pyridone (O=c1cccc[nH]1),45.2
N[C@@H]1C=CCC1 with formaldehyde (C=O),16.7
C/C=C/CBr with c1cnc[nH]1,30.3
NNC(=O)O with ethanol (CCO),51.1
cyanide ([C-]#N) with furan (c1ccoc1),35.0
[C-]#[N+]CC(C)C with tetrahydrofuran (C1CCOC1),25.1
C1=NNCC1 with methanol (CO),29.6
C#C[C@@H]1C=N1 with fluorobenzene (Fc1ccccc1),18.1

22
CO[SiH2]C#N and O=c1cccc[nH]1, energy gained on contact 45.2 kJ/mol
C 0.774 -0.278 -3.091
O 2.038 0.350 -2.912
Si 2.624 1.106 -1.616
C 2.718 -0.079 -0.168
N 2.741 -0.820 0.724
H 0.649 -1.092 -2.379
H 0.756 -0.674 -4.102
H -0.035 0.433 -2.950
H 1.886 2.281 -1.152
H 4.018 1.431 -1.931
O -0.176 0.744 -0.444
C -0.825 0.315 0.511
C -2.206 0.629 0.790
C -2.848 0.099 1.867
C -2.180 -0.783 2.759
C -0.880 -1.076 2.507
N -0.244 -0.544 1.428
H -2.695 1.303 0.104
H -3.883 0.354 2.049
H -2.679 -1.209 3.614
H -0.284 -1.729 3.126
H 0.733 -0.762 1.268

19
N[C@@H]1C=CCC1 and C=O, energy gained on contact 16.7 kJ/mol
N -0.298 1.562 -0.625
C -0.120 0.185 -1.070
C -0.880 -0.801 -0.221
C -0.184 -1.917 -0.002
C 1.166 -1.870 -0.669
C 1.317 -0.379 -1.012
H 0.131 2.197 -1.285
H 0.173 1.697 0.265
H -0.505 0.135 -2.094
H -1.893 -0.612 0.108
H -0.545 -2.778 0.542
H 1.163 -2.490 -1.570
H 1.969 -2.242 -0.033
H 1.879 -0.199 -1.927
H 1.834 0.126 -0.194
C -1.319 1.846 2.446
O -0.113 1.838 2.491
H -1.922 1.863 3.366
H -1.851 1.838 1.484

21
C/C=C/CBr and c1cnc[nH]1, energy gained on contact 30.3 kJ/mol
C 2.331 0.304 0.860
C 1.299 -0.465 0.106
C 1.369 -0.761 -1.194
C 0.325 -1.550 -1.883
Br -0.642 -0.456 -3.220
H 2.740 -0.297 1.673
H 1.880 1.187 1.314
H 3.150 0.612 0.212
H 0.430 -0.793 0.669
H 2.213 -0.432 -1.790
H -0.439 -1.909 -1.201
H 0.719 -2.368 -2.476
C -2.327 -0.016 0.821
C -1.787 0.491 1.972
N -0.978 1.569 1.691
C -1.033 1.705 0.386
N -1.842 0.779 -0.187
H -3.001 -0.832 0.635
H -1.940 0.152 2.981
H -0.509 2.444 -0.193
H -1.959 0.634 -1.176